Calculated bonds broken and formed (gas phase, 298.15 K, bond dissociation enthalpies in kcal/mol, ±0.5 kcal/mol)

COCN=CCC(F)(F)F + S -> COCS + N=CCC(F)(F)F
Broken: C-N in COCN=CCC(F)(F)F 76.2, S-H in S 90.9
Formed: C-S in COCS 72.4, N-H in N=CCC(F)(F)F 89.7
ΔH = 167.1 - 162.1 = 5.0 kcal/mol

COCN=CCC(N)=O + ClCl -> COCN=CCCl + NC(=O)Cl
Broken: C-C in COCN=CCC(N)=O 77.4, Cl-Cl in ClCl 57.8
Formed: C-Cl in COCN=CCCl 72.5, C-Cl in NC(=O)Cl 84.4
ΔH = 135.2 - 156.9 = -21.7 kcal/mol

COCN=CCCN + BrBr -> NBr + COCN=CCCBr
Broken: N-C in COCN=CCCN 87.0, Br-Br in BrBr 46.0
Formed: N-Br in NBr 52.1, C-Br in COCN=CCCBr 71.5
ΔH = 133.0 - 123.6 = 9.4 kcal/mol

COCN=CCN + BrBr -> NBr + COCN=CCBr
Broken: N-C in COCN=CCN 75.2, Br-Br in BrBr 46.0
Formed: N-Br in NBr 52.1, C-Br in COCN=CCBr 59.1
ΔH = 121.2 - 111.2 = 10.0 kcal/mol

COCN=CCc1ccccc1 + Br -> BrCN=CCc1ccccc1 + CO
Broken: C-O in COCN=CCc1ccccc1 76.7, Br-H in Br 87.2
Formed: C-Br in BrCN=CCc1ccccc1 58.4, O-H in CO 104.7
ΔH = 163.9 - 163.1 = 0.8 kcal/mol

CS(=O)(=O)CC=NCC#N + OO -> CS(=O)(=O)CC(O)=NCC#N + O
Broken: C-H in CS(=O)(=O)CC=NCC#N 99.5, O-O in OO 50.1
Formed: C-O in CS(=O)(=O)CC(O)=NCC#N 110.9, H-O in O 118.6
ΔH = 149.6 - 229.5 = -79.9 kcal/mol